Vibrations (calculated, gas phase, harmonic)

C=C[C@@H]1O[C@@H](CCO)CC[C@@H]1Cl, C9H15ClO2

Harmonic vibrations (cm^-1): 39, 48, 85, 122, 150, 177, 204, 254, 268, 307, 346, 357, 379, 455, 464, 500, 521, 548, 636, 712, 786, 816, 876, 886, 904, 942, 959, 965, 1003, 1012, 1014, 1064, 1075, 1099, 1114, 1127, 1164, 1186, 1198, 1236, 1252, 1259, 1282, 1317, 1329, 1343, 1347, 1367, 1375, 1393, 1395, 1396, 1427, 1460, 1470, 1472, 1485, 1507, 1521, 1693, 2985, 2994, 3034, 3039, 3053, 3083, 3087, 3093, 3093, 3094, 3110, 3146, 3171, 3241, 3781
Zero-point energy: 146.0 kcal/mol
Entropy at 298.15 K (vibrations below 60 cm^-1 counted as 60): 461.9 J/(mol K)
Rotational constants (GHz): 1.357, 0.500, 0.407

C=C[C@@H]1O[C@@H](CCO)CC[C@H]1Cl, C9H15ClO2

Harmonic vibrations (cm^-1): 36, 57, 111, 139, 145, 194, 210, 243, 286, 312, 324, 379, 427, 464, 473, 505, 552, 590, 626, 745, 766, 817, 861, 863, 898, 947, 960, 977, 990, 1016, 1023, 1034, 1043, 1079, 1100, 1123, 1134, 1184, 1207, 1226, 1242, 1270, 1278, 1320, 1325, 1340, 1353, 1380, 1384, 1393, 1399, 1410, 1428, 1446, 1459, 1471, 1482, 1491, 1523, 1690, 3010, 3018, 3030, 3039, 3056, 3057, 3088, 3092, 3101, 3104, 3112, 3147, 3157, 3247, 3790
Zero-point energy: 146.1 kcal/mol
Entropy at 298.15 K (vibrations below 60 cm^-1 counted as 60): 455.5 J/(mol K)
Rotational constants (GHz): 0.916, 0.699, 0.534

CO[C@@]1(N)CO[C@@H](C#Cc2cc(S(N)(=O)=O)co2)C1, C11H14N2O5S

Harmonic vibrations (cm^-1): 9, 21, 28, 44, 63, 86, 105, 112, 131, 156, 176, 195, 209, 251, 277, 330, 340, 357, 375, 393, 394, 424, 438, 453, 482, 511, 523, 551, 573, 601, 628, 634, 643, 672, 683, 798, 824, 843, 843, 870, 887, 936, 958, 971, 982, 1011, 1051, 1056, 1076, 1094, 1118, 1138, 1148, 1182, 1183, 1189, 1195, 1212, 1226, 1239, 1281, 1298, 1324, 1342, 1361, 1387, 1390, 1398, 1416, 1478, 1488, 1506, 1518, 1523, 1557, 1591, 1623, 1662, 2304, 3008, 3034, 3047, 3068, 3083, 3086, 3146, 3146, 3280, 3296, 3515, 3541, 3610, 3657
Zero-point energy: 159.9 kcal/mol
Entropy at 298.15 K (vibrations below 60 cm^-1 counted as 60): 596.1 J/(mol K)
Rotational constants (GHz): 1.401, 0.089, 0.088

CO[C@@]1(N)CO[C@H](C#Cc2cc(S(N)(=O)=O)co2)C1, C11H14N2O5S

Harmonic vibrations (cm^-1): 6, 20, 31, 45, 61, 87, 106, 118, 140, 162, 184, 194, 206, 245, 252, 280, 348, 358, 371, 383, 400, 423, 449, 468, 486, 509, 530, 551, 575, 603, 632, 644, 654, 671, 739, 820, 824, 843, 855, 865, 888, 928, 946, 978, 981, 995, 1019, 1042, 1096, 1097, 1102, 1130, 1158, 1183, 1185, 1194, 1200, 1215, 1229, 1238, 1270, 1299, 1311, 1317, 1343, 1376, 1387, 1402, 1418, 1471, 1492, 1502, 1525, 1527, 1557, 1591, 1623, 1655, 2298, 3021, 3029, 3061, 3082, 3105, 3119, 3143, 3153, 3280, 3296, 3506, 3538, 3593, 3653
Zero-point energy: 160.0 kcal/mol
Entropy at 298.15 K (vibrations below 60 cm^-1 counted as 60): 595.4 J/(mol K)
Rotational constants (GHz): 1.188, 0.103, 0.099

O=S(=O)(N[C@@H]1CCCNCC1)c1ccc2c3c(cnc2c1)SCC3, C17H21N3O2S2

Harmonic vibrations (cm^-1): 17, 20, 23, 56, 89, 108, 114, 122, 150, 182, 191, 204, 215, 234, 249, 259, 290, 311, 334, 370, 381, 413, 429, 431, 438, 457, 476, 504, 520, 524, 542, 564, 583, 612, 626, 662, 675, 682, 699, 706, 746, 750, 787, 793, 832, 836, 867, 871, 874, 903, 918, 932, 937, 951, 956, 982, 992, 997, 1009, 1029, 1040, 1064, 1066, 1080, 1099, 1142, 1150, 1160, 1174, 1177, 1193, 1198, 1199, 1232, 1248, 1255, 1262, 1264, 1274, 1304, 1305, 1312, 1335, 1343, 1349, 1370, 1378, 1381, 1386, 1398, 1402, 1405, 1421, 1447, 1459, 1475, 1479, 1480, 1484, 1492, 1493, 1502, 1508, 1527, 1531, 1603, 1613, 1656, 2981, 2983, 3028, 3029, 3036, 3049, 3057, 3069, 3069, 3076, 3080, 3088, 3099, 3110, 3142, 3168, 3188, 3210, 3216, 3436, 3558
Zero-point energy: 231.9 kcal/mol
Entropy at 298.15 K (vibrations below 60 cm^-1 counted as 60): 620.2 J/(mol K)
Rotational constants (GHz): 0.533, 0.088, 0.086

CC(=O)[C@@H](C)O[C@](O)([C@@H](Oc1onnc1F)S(C)(=O)=O)C(F)(F)F, C10H12F4N2O7S

Harmonic vibrations (cm^-1): 18, 26, 30, 38, 41, 57, 74, 93, 109, 123, 134, 143, 150, 184, 191, 220, 225, 234, 240, 256, 263, 276, 302, 308, 326, 333, 365, 375, 378, 425, 433, 465, 492, 509, 531, 553, 592, 593, 628, 640, 649, 672, 673, 689, 693, 727, 739, 793, 802, 831, 855, 948, 966, 978, 990, 1004, 1008, 1034, 1076, 1079, 1130, 1147, 1155, 1191, 1206, 1221, 1236, 1244, 1253, 1293, 1297, 1309, 1346, 1358, 1370, 1372, 1392, 1409, 1412, 1426, 1451, 1462, 1470, 1472, 1483, 1485, 1494, 1508, 1742, 1787, 3042, 3052, 3057, 3095, 3102, 3113, 3135, 3147, 3165, 3168, 3187, 3584
Zero-point energy: 153.7 kcal/mol
Entropy at 298.15 K (vibrations below 60 cm^-1 counted as 60): 686.9 J/(mol K)
Rotational constants (GHz): 0.363, 0.172, 0.149